**Electron affinities of radicals (computed, isolated molecules, 298.15 K, ±0.5 kcal/mol)**

radical,anion,electron affinity (kcal/mol)
CC1CN([O])CCO1,CC1CN([O-])CCO1,17.1
c1coc(C2C[N]2)c1,c1coc(C2C[N-]2)c1,29.1